## Calculated reaction energies (isolated molecules, 298.15 K, machine-learned potential, ±3 kJ/mol)

reaction: heat of reaction (kJ/mol)
NCc1ccnc([N+](=O)[O-])n1 + ClCl = NCc1nc([N+](=O)[O-])ncc1Cl + Cl: -111